**Calculated effects of one substituent (gas phase, 298.15 K, ±2 kJ/mol)**

Bond dissociation enthalpy

| substituent | molecule | product | bond dissociation enthalpy (kJ/mol) |
| --- | --- | --- | --- |
| formyl | CCC(O)CC=O | CCC(O)[CH]C=O + [H] | 391 |
| tert-butyl | CCC(O)CC(C)(C)C | CCC(O)[CH]C(C)(C)C + [H] | 412 |
| mercapto | CCC(O)CS | CCC(O)[CH]S + [H] | 399 |
| trifluoromethyl | CCC(O)CC(F)(F)F | CCC(O)[CH]C(F)(F)F + [H] | 432 |
| phenyl | CCC(O)Cc1ccccc1 | CCC(O)[CH]c1ccccc1 + [H] | 380 |
| aminomethyl | CCC(O)CCN | CCC(O)[CH]CN + [H] | 423 |
| 4-methylphenyl | CCC(O)Cc1ccc(C)cc1 | CCC(O)[CH]c1ccc(C)cc1 + [H] | 377 |
| H | CCC(C)O | [CH2]C(O)CC + [H] | 427 |
| 4-nitrophenyl | CCC(O)Cc1ccc([N+](=O)[O-])cc1 | CCC(O)[CH]c1ccc([N+](=O)[O-])cc1 + [H] | 375 |
| amino | CCC(O)CN | CCC(O)[CH]N + [H] | 392 |
| methylthio | CCC(O)CSC | CCC(O)[CH]SC + [H] | 400 |
| benzyl | CCC(O)CCc1ccccc1 | CCC(O)[CH]Cc1ccccc1 + [H] | 416 |
| propargyl | C#CCCC(O)CC | C#CC[CH]C(O)CC + [H] | 421 |

| substituent | molecule | product | bond dissociation enthalpy (kJ/mol) |
| --- | --- | --- | --- |
| phenyl | O=[N+]([O-])OCCc1ccccc1 | [O][N+](=O)[O-] + [CH2]Cc1ccccc1 | 351 |
| ethyl | CCCCO[N+](=O)[O-] | [CH2]CCC + [O][N+](=O)[O-] | 350 |
| 4-fluorophenyl | O=[N+]([O-])OCCc1ccc(F)cc1 | [O][N+](=O)[O-] + [CH2]Cc1ccc(F)cc1 | 350 |
| acetyl | CC(=O)CCO[N+](=O)[O-] | [CH2]CC(C)=O + [O][N+](=O)[O-] | 346 |
| 4-methoxyphenyl | COc1ccc(CCO[N+](=O)[O-])cc1 | [CH2]Cc1ccc(OC)cc1 + [O][N+](=O)[O-] | 352 |
| chloromethyl | O=[N+]([O-])OCCCCl | [O][N+](=O)[O-] + [CH2]CCCl | 349 |
| silyl | O=[N+]([O-])OCC[SiH3] | [O][N+](=O)[O-] + [CH2]C[SiH3] | 340 |
| methylsulfinyl | CS(=O)CCO[N+](=O)[O-] | [CH2]CS(C)=O + [O][N+](=O)[O-] | 337 |
| tert-butyl | CC(C)(C)CCO[N+](=O)[O-] | [CH2]CC(C)(C)C + [O][N+](=O)[O-] | 346 |
| 4-(trifluoromethyl)phenyl | O=[N+]([O-])OCCc1ccc(C(F)(F)F)cc1 | [O][N+](=O)[O-] + [CH2]Cc1ccc(C(F)(F)F)cc1 | 348 |
| cyclobutyl | O=[N+]([O-])OCCC1CCC1 | [O][N+](=O)[O-] + [CH2]CC1CCC1 | 351 |
| methyl | CCCO[N+](=O)[O-] | [CH2]CC + [O][N+](=O)[O-] | 350 |
| difluoromethyl | O=[N+]([O-])OCCC(F)F | [O][N+](=O)[O-] + [CH2]CC(F)F | 344 |
| acetoxy | CC(=O)OCCO[N+](=O)[O-] | [CH2]COC(C)=O + [O][N+](=O)[O-] | 348 |
| mercapto | O=[N+]([O-])OCCS | [O][N+](=O)[O-] + [CH2]CS | 342 |
| methoxycarbonyl | COC(=O)CCO[N+](=O)[O-] | [CH2]CC(=O)OC + [O][N+](=O)[O-] | 345 |
| aminomethyl | NCCCO[N+](=O)[O-] | [CH2]CCN + [O][N+](=O)[O-] | 352 |
| trifluoromethoxy | O=[N+]([O-])OCCOC(F)(F)F | [O][N+](=O)[O-] + [CH2]COC(F)(F)F | 341 |
| H | CCO[N+](=O)[O-] | [CH2]C + [O][N+](=O)[O-] | 349 |
| propargyl | C#CCCCO[N+](=O)[O-] | C#CCC[CH2] + [O][N+](=O)[O-] | 350 |
| fluoro | O=[N+]([O-])OCCF | [O][N+](=O)[O-] + [CH2]CF | 342 |
| 2-furyl | O=[N+]([O-])OCCc1ccco1 | [O][N+](=O)[O-] + [CH2]Cc1ccco1 | 350 |
| isopropenyl | C=C(C)CCO[N+](=O)[O-] | [CH2]CC(=C)C + [O][N+](=O)[O-] | 349 |
| cyano | N#CCCO[N+](=O)[O-] | [CH2]CC#N + [O][N+](=O)[O-] | 341 |
| carbamoyl | NC(=O)CCO[N+](=O)[O-] | [CH2]CC(N)=O + [O][N+](=O)[O-] | 347 |
| 4-pyridyl | O=[N+]([O-])OCCc1ccncc1 | [O][N+](=O)[O-] + [CH2]Cc1ccncc1 | 348 |
| vinyl | C=CCCO[N+](=O)[O-] | [CH2]CC=C + [O][N+](=O)[O-] | 349 |
| dihydroxyboryl | O=[N+]([O-])OCCB(O)O | [O][N+](=O)[O-] + [CH2]CB(O)O | 346 |
| hydroxy | O=[N+]([O-])OCCO | [O][N+](=O)[O-] + [CH2]CO | 349 |
| allyl | C=CCCCO[N+](=O)[O-] | [CH2]CCC=C + [O][N+](=O)[O-] | 352 |
| 2-hydroxyethyl | O=[N+]([O-])OCCCCO | [O][N+](=O)[O-] + [CH2]CCCO | 352 |
| cyclopropyl | O=[N+]([O-])OCCC1CC1 | [O][N+](=O)[O-] + [CH2]CC1CC1 | 350 |
| carboxy | O=C(O)CCO[N+](=O)[O-] | [CH2]CC(=O)O + [O][N+](=O)[O-] | 343 |
| 4-aminophenyl | Nc1ccc(CCO[N+](=O)[O-])cc1 | [CH2]Cc1ccc(N)cc1 + [O][N+](=O)[O-] | 353 |
| amino | NCCO[N+](=O)[O-] | [CH2]CN + [O][N+](=O)[O-] | 352 |
| carboxymethyl | O=C(O)CCCO[N+](=O)[O-] | [CH2]CCC(=O)O + [O][N+](=O)[O-] | 351 |
| fluoromethyl | O=[N+]([O-])OCCCF | [O][N+](=O)[O-] + [CH2]CCF | 349 |
| 4-cyanophenyl | N#Cc1ccc(CCO[N+](=O)[O-])cc1 | [CH2]Cc1ccc(C#N)cc1 + [O][N+](=O)[O-] | 347 |
| ethynyl | C#CCCO[N+](=O)[O-] | C#CC[CH2] + [O][N+](=O)[O-] | 348 |
| phenoxy | O=[N+]([O-])OCCOc1ccccc1 | [O][N+](=O)[O-] + [CH2]COc1ccccc1 | 344 |

Proton affinity

| substituent | molecule | product | proton affinity (kJ/mol) |
| --- | --- | --- | --- |
| methoxycarbonyl | COC(=O)C1CCN(C=O)C(=O)C1 | COC(=O)C1CCN(C=O)C(=[OH+])C1 | 888 |
| cyclopropyl | O=CN1CCC(C2CC2)CC1=O | O=CN1CCC(C2CC2)CC1=[OH+] | 881 |
| carboxy | O=CN1CCC(C(=O)O)CC1=O | O=CN1CCC(C(=O)O)CC1=[OH+] | 869 |
| vinyl | C=CC1CCN(C=O)C(=O)C1 | C=CC1CCN(C=O)C(=[OH+])C1 | 876 |
| tert-butyl | CC(C)(C)C1CCN(C=O)C(=O)C1 | CC(C)(C)C1CCN(C=O)C(=[OH+])C1 | 885 |
| acetoxy | CC(=O)OC1CCN(C=O)C(=O)C1 | CC(=O)OC1CCN(C=O)C(=[OH+])C1 | 880 |
| cyano | N#CC1CCN(C=O)C(=O)C1 | N#CC1CCN(C=O)C(=[OH+])C1 | 846 |
| methylsulfonyl | CS(=O)(=O)C1CCN(C=O)C(=O)C1 | CS(=O)(=O)C1CCN(C=O)C(=[OH+])C1 | 864 |
| dimethylamino | CN(C)C1CCN(C=O)C(=O)C1 | CN(C)C1CCN(C=O)C(=[OH+])C1 | 879 |
| fluoro | O=CN1CCC(F)CC1=O | O=CN1CCC(F)CC1=[OH+] | 860 |
| trifluoromethyl | O=CN1CCC(C(F)(F)F)CC1=O | O=CN1CCC(C(F)(F)F)CC1=[OH+] | 828 |
| H | O=CN1CCCCC1=O | O=CN1CCCCC1=[OH+] | 865 |
| ethyl | CCC1CCN(C=O)C(=O)C1 | CCC1CCN(C=O)C(=[OH+])C1 | 880 |
| hydroxymethyl | O=CN1CCC(CO)CC1=O | O=CN1CCC(CO)CC1=[OH+] | 886 |
| hydroxy | O=CN1CCC(O)CC1=O | O=CN1CCC(O)CC1=[OH+] | 877 |
| bromo | O=CN1CCC(Br)CC1=O | O=CN1CCC(Br)CC1=[OH+] | 862 |
| methyl | CC1CCN(C=O)C(=O)C1 | CC1CCN(C=O)C(=[OH+])C1 | 878 |
| acetyl | CC(=O)C1CCN(C=O)C(=O)C1 | CC(=O)C1CCN(C=O)C(=[OH+])C1 | 889 |
| aminomethyl | NCC1CCN(C=O)C(=O)C1 | NCC1CCN(C=O)C(=[OH+])C1 | 897 |
| chloro | O=CN1CCC(Cl)CC1=O | O=CN1CCC(Cl)CC1=[OH+] | 862 |
| nitro | O=CN1CCC([N+](=O)[O-])CC1=O | O=CN1CCC([N+](=O)[O-])CC1=[OH+] | 829 |
| phenyl | O=CN1CCC(c2ccccc2)CC1=O | O=CN1CCC(c2ccccc2)CC1=[OH+] | 880 |
| amino | NC1CCN(C=O)C(=O)C1 | NC1CCN(C=O)C(=[OH+])C1 | 888 |
| ethynyl | C#CC1CCN(C=O)C(=O)C1 | C#CC1CCN(C=O)C(=[OH+])C1 | 864 |
| mercapto | O=CN1CCC(S)CC1=O | O=CN1CCC(S)CC1=[OH+] | 869 |
| methylthio | CSC1CCN(C=O)C(=O)C1 | CSC1CCN(C=O)C(=[OH+])C1 | 869 |
| isopropyl | CC(C)C1CCN(C=O)C(=O)C1 | CC(C)C1CCN(C=O)C(=[OH+])C1 | 882 |
| formyl | O=CC1CCN(C=O)C(=O)C1 | O=CC1CCN(C=O)C(=[OH+])C1 | 875 |
| benzyl | O=CN1CCC(Cc2ccccc2)CC1=O | O=CN1CCC(Cc2ccccc2)CC1=[OH+] | 884 |
| acetamido | CC(=O)NC1CCN(C=O)C(=O)C1 | CC(=O)NC1CCN(C=O)C(=[OH+])C1 | 905 |
| carbamoyl | NC(=O)C1CCN(C=O)C(=O)C1 | NC(=O)C1CCN(C=O)C(=[OH+])C1 | 891 |
| methoxy | COC1CCN(C=O)C(=O)C1 | COC1CCN(C=O)C(=[OH+])C1 | 882 |